Geometry, computed (isolated molecules, Å, at the energy minimum):

18
C6H7N3O2
H 1.9162 -1.9125 1.7401
H -0.8056 1.7833 1.8563
H 2.7271 -1.2269 0.3382
C 0.6160 -1.3656 0.1548
O -0.1752 -1.9537 -0.5302
C -1.9626 -0.1774 0.7104
C -0.8958 0.7705 -1.3013
N 1.1663 2.1519 -2.1267
N -2.8865 -0.7354 1.1215
H -0.9244 -0.2012 -1.7849
C 1.9246 -1.8907 0.6524
O 0.4210 -0.0888 0.5890
C -0.7999 0.5960 0.2223
H -0.0187 2.4174 0.5558
C 0.2490 1.5366 -1.7864
H 2.0815 -2.8881 0.2593
N -0.8197 1.8721 0.8500
H -1.8133 1.3125 -1.5208
SMILES: CC(=O)O[C@](N)(C#N)CC#N

24
C7H12N2O3
H 1.7612 -3.5803 0.0964
C 0.0374 0.2354 0.2647
H -0.9627 -1.1744 -0.9832
C -0.6879 -1.0968 0.0674
C -1.7540 3.4120 -0.4433
H -1.4983 4.4437 -0.2316
O 0.4800 2.8921 0.2882
H 0.2765 -2.3043 1.5782
H -1.6154 -1.0117 0.6362
N 0.5870 0.3453 1.5679
O -0.9904 1.2231 -0.0636
C 0.0685 -2.3449 0.5079
C 1.3771 -2.6110 -0.2216
H -1.9230 3.2878 -1.5117
N 1.8944 0.4115 -1.5968
H 2.1249 -1.8632 0.0455
C -0.6222 2.5249 -0.0281
H -0.5968 -3.1931 0.3392
H -2.6666 3.1257 0.0732
O 1.1949 -2.6631 -1.6278
H -0.1086 0.1389 2.2706
H 1.5289 -1.8449 -2.0024
C 1.1097 0.3869 -0.7486
H 0.9853 1.2605 1.7231
SMILES: CC(=O)O[C@](N)(C#N)CCCO

29
C9H16N2O2
H -1.8620 4.0164 0.9968
H -3.2854 3.2971 0.2571
O -1.0227 2.9487 -1.8123
H 1.8742 -3.2108 0.6313
C 0.6174 0.3537 1.6247
C 0.9447 -1.4091 -0.0866
N 1.1000 0.8495 2.5522
H 2.9763 -1.5948 -0.7554
H -2.4701 4.6548 -0.5538
H 0.1975 -3.0586 1.1288
C 0.3676 -2.0362 -1.3557
H -0.8641 0.2917 -1.4177
C -0.3390 0.7434 -0.5801
C -1.4537 2.8014 -0.6998
N -1.2996 -0.9228 0.8600
H -0.6561 -2.3686 -1.1964
H 0.3853 -1.3430 -2.1963
H 2.7718 -0.3660 0.4917
H -1.1774 -1.5102 1.6735
H 2.2647 -0.0449 -1.1722
C 2.3161 -0.8061 -0.3949
C -2.3253 3.7638 0.0459
H 0.5594 1.2396 -0.9360
O -1.1939 1.7058 0.0479
H -1.9454 -0.1877 1.1198
C -0.0295 -0.3200 0.4670
H 1.4550 -2.0873 1.9226
C 1.1203 -2.5012 0.9704
H 0.9740 -2.8985 -1.6325
SMILES: CC(=O)OC[C@](N)(C#N)C(C)(C)C

21
C6H10N2O3
H -2.0834 0.4942 -1.7693
C 3.2994 -0.8252 -0.8166
C -0.6904 1.9820 -0.1984
H -2.8289 -1.1390 0.2903
H 0.3382 0.3126 1.6085
H -0.6585 -0.3009 -1.7529
C -2.3458 0.5897 0.9436
O 1.0994 -0.2304 -0.2406
C 2.2183 -0.8395 0.2191
N -1.4861 -0.0989 -1.2070
H 2.9501 -1.3181 -1.7211
H 3.5436 0.2036 -1.0719
H -0.3135 -1.1930 0.9341
O 2.2938 -1.3112 1.3209
C 0.0189 -0.1861 0.6953
H -3.1089 1.2249 0.4820
H 4.1743 -1.3326 -0.4275
H -2.0913 1.0147 1.9131
N -0.4059 3.0875 -0.3857
O -2.8128 -0.7156 1.1566
C -1.1104 0.5816 0.0275
SMILES: CC(=O)OC[C@](N)(C#N)CO

21
C6H7F3N2O3
C 0.6406 -2.2033 0.1662
F -1.0986 3.7211 -0.3189
F -2.4591 2.0873 -0.6121
C -0.7104 -0.3686 -0.4196
O -0.3236 1.8436 -1.2294
H 1.6709 -3.8858 0.9394
O -0.3636 -1.3640 0.5264
N -0.5621 1.8764 2.2296
F -1.6569 3.1456 -2.3106
H -0.4701 -0.6899 -1.4307
C 0.0581 0.9291 -0.1479
H 1.3713 -2.5797 2.1106
H 0.0444 -3.6274 1.6314
H 1.7277 0.2027 -1.0161
C -0.2911 1.4834 1.1780
N 1.4485 0.7008 -0.1826
C 0.9547 -3.1478 1.2807
O 1.1832 -2.1650 -0.9062
C -1.3702 2.6847 -1.1067
H 1.9814 1.5490 -0.0624
H -1.7753 -0.1921 -0.3191
SMILES: CC(=O)OC[C@](N)(C#N)OC(F)(F)F

26
C8H14F2N2
C 0.8798 -1.2110 -0.5825
N -0.0105 -1.0711 2.7541
C -0.1894 1.0478 -0.0010
N -1.5283 -1.0057 -0.3256
C -0.1521 1.3907 -1.4892
H -0.2703 2.4674 -1.6102
H 0.7979 1.1131 -1.9449
H 1.0256 1.4550 1.7649
C -1.4370 1.6755 0.6248
H -0.9582 0.8915 -2.0236
H -1.5601 1.3718 1.6658
F 0.0585 -3.4296 -0.4707
H -2.3368 1.4172 0.0683
H -1.5311 -2.0167 -0.3352
H 1.8177 -0.6800 -0.4356
H -2.2887 -0.7065 0.2692
F 2.1761 -3.1209 -0.9081
C 1.1363 -2.6414 -0.1802
H -1.3420 2.7604 0.6058
H 1.3651 -2.7785 0.8752
C 1.0414 1.6349 0.6904
C -0.1038 -0.8077 1.6308
H 1.9730 1.2381 0.2887
H 1.0548 2.7127 0.5311
C -0.2531 -0.5063 0.1810
H 0.6352 -1.2007 -1.6433
SMILES: CC(C)(C)[C@](N)(C#N)CC(F)F